Computed enthalpies of isomers of C4H6N2O (isolated molecules, 298.15 K, from a machine-learned potential, ±0.014 eV):

isomer: ΔH relative to the lowest isomer listed (eV)
- N#CCCC(N)=O: 0.000
- Nc1c[nH]c(O)c1: 0.906
- ONc1ccc[nH]1: 2.341
- N=C=NC[C@H]1CO1: 2.457